# Calculated bond lengths and angles of COOC/C=C/CCc1ccccc1 (gas phase, atoms numbered as in the SMILES, hydrogens last)

| bond | length (Å) |
| --- | --- |
| C1-O2 | 1.415 |
| O2-O3 | 1.453 |
| O3-C4 | 1.423 |
| C4-C5 | 1.493 |
| C5=C6 | 1.332 |
| C6-C7 | 1.499 |
| C7-C8 | 1.527 |
| C8-C9 | 1.509 |
| C9:C10 | 1.396 |
| C10:C11 | 1.390 |
| C11:C12 | 1.391 |
| C12:C13 | 1.390 |
| C13:C14 | 1.391 |
| C14:C9 | 1.394 |

| angle | value (degrees) |
| --- | --- |
| C1-O2-O3 | 105.7 |
| O2-O3-C4 | 105.9 |
| O3-C4-C5 | 112.7 |
| C4-C5-C6 | 122.9 |
| C5-C6-C7 | 126.6 |
| C6-C7-C8 | 116.0 |
| C7-C8-C9 | 114.7 |
| C8-C9-C10 | 121.1 |
| C8-C9-C14 | 120.7 |
| C10-C9-C14 | 118.2 |
| C9-C10-C11 | 120.9 |
| C10-C11-C12 | 120.2 |
| C11-C12-C13 | 119.4 |
| C12-C13-C14 | 120.0 |